Computed electron affinities of radicals (gas phase, 298.15 K, ±0.5 kcal/mol)

radical: anion; electron affinity (kcal/mol)
NC(=O)C1CCC[N]C1: NC(=O)C1CCC[N-]C1; 30.0
NC(=O)[C]1CCCNC1: NC(=O)[C-]1CCCNC1; 34.1
CC(=[N+]=[N-])c1ccc([NH])cc1: CC(=[N+]=[N-])c1ccc([NH-])cc1; 37.8
CS(=O)[CH]c1ccco1: CS(=O)[CH-]c1ccco1; 38.9
COc1ccc([NH])nc1: COc1ccc([NH-])nc1; 39.6
[CH2]S(=O)Cc1ccco1: [CH2-]S(=O)Cc1ccco1; 43.7
C=CCOC(=O)[CH]c1ccc(C#N)cc1: C=CCOC(=O)[CH-]c1ccc(C#N)cc1; 61.6
[NH]C(=O)C1CCCNC1: [NH-]C(=O)C1CCCNC1; 69.8